Computed geometry (isolated molecules, Å, at the energy minimum)

21
C8H8BrN3O
C -1.259 -1.482 2.364
H -3.011 -0.202 0.538
H 2.542 -0.388 0.194
H 1.492 2.249 -2.203
C -2.320 -1.512 3.173
N 0.309 -0.635 0.838
C 2.096 1.440 -2.604
H 1.421 0.797 -3.162
H 2.881 1.824 -3.247
C 0.632 0.045 -0.268
N -0.207 0.638 -1.114
H -2.192 0.999 -1.486
C -0.991 -0.714 1.144
H -0.423 -2.100 2.671
C -1.498 0.530 -0.799
N 1.992 0.092 -0.501
C -1.959 -0.132 0.324
H -2.328 -2.140 4.050
Br -3.907 -0.518 3.026
C 2.763 0.675 -1.502
O 3.966 0.535 -1.436

Structure: CC(=O)Nc1nccc(/C=C\Br)n1